## Bond strengths (calculated, isolated molecules, 298.15 K, some bonds left out, ±0.4 kcal/mol)

### O=NOCCCO

bond	radicals formed	bond dissociation enthalpy (kcal/mol)
O-H	[O]CCCON=O + [H]	105.4
C-H	O=NOC[CH]CO + [H]	100.8
C-H	O=NO[CH]CCO + [H]	96.9
C-H	O=NOCC[CH]O + [H]	95.4
C-O	[CH2]CCON=O + [OH]	94.9
C-C	[CH2]ON=O + [CH2]CO	88.7
C-C	[CH2]CON=O + [CH2]O	88.0
C-O	[O]N=O + [CH2]CCO	61.0
N-O	[N]=O + [O]CCCO	41.4

### O=NOCCF

bond	radicals formed	bond dissociation enthalpy (kcal/mol)
C-F	[CH2]CON=O + [F]	112.5
C-H	O=NOC[CH]F + [H]	99.9
C-C	[CH2]ON=O + [CH2]F	89.0
C-O	[O]N=O + [CH2]CF	59.6
N-O	[N]=O + [O]CCF	41.9